Enthalpies of isomers of C7H11F4N6OP, calculated (isolated molecules, 298.15 K, from a machine-learned potential, ±1.2 kJ/mol):

isomer	relative enthalpy (kJ/mol)
CN[C@](O)(F)[P@](C)c1c(F)nnnc1NNC(F)F	0
CN[C@](O)(F)[P@@](C)c1c(F)nnnc1NNC(F)F	9